# Bond dissociation enthalpies (calculated, isolated molecules, 298.15 K, ±0.5 kcal/mol)

## NC(=O)C1C=CC=CC=C1

| bond | radicals formed | bond dissociation enthalpy (kcal/mol) |
| --- | --- | --- |
| C-N | amino radical, [NH2] + O=[C]C1C=CC=CC=C1 | 99.4 |
| C-C | N[C]=O + [CH]1C=CC=CC=C1 | 60.8 |
| N-H | [NH]C(=O)C1C=CC=CC=C1 + hydrogen atom, [H] | 112.4 |
| C-H | NC(=O)[C]1C=CC=CC=C1 + hydrogen atom, [H] | 71.7 |
| C-H | NC(=O)C1[C]=CC=CC=C1 + hydrogen atom, [H] | 109.8 |
| C-H | NC(=O)C1C=[C]C=CC=C1 + hydrogen atom, [H] | 107.6 |
| C-H | NC(=O)C1C=C[C]=CC=C1 + hydrogen atom, [H] | 107.7 |

## CN(C)c1cnc(C=O)cn1

| bond | radicals formed | bond dissociation enthalpy (kcal/mol) |
| --- | --- | --- |
| C-N | methyl radical, [CH3] + C[N]c1cnc(C=O)cn1 | 75.6 |
| C-N | C[N]C + O=Cc1cn[c]cn1 | 99.4 |
| C-C | CN(C)c1cn[c]cn1 + formyl radical, [CH]=O | 97.0 |
| C-H | [CH2]N(C)c1cnc(C=O)cn1 + hydrogen atom, [H] | 90.7 |
| C-H | CN(C)c1[c]nc(C=O)cn1 + hydrogen atom, [H] | 104.1 |
| C-H | CN(C)c1cnc([C]=O)cn1 + hydrogen atom, [H] | 92.5 |
| C-H | CN(C)c1cnc(C=O)[c]n1 + hydrogen atom, [H] | 108.3 |